# Heats of reaction, computed (gas phase, 298.15 K, ±2 kJ/mol)

reaction	type	reaction enthalpy (kJ/mol)	Gibbs energy of reaction (kJ/mol)
C=CC(=O)OCCCO + O (water) → CC(O)C(=O)OCCCO	addition of water to the C=C bond	-39	3
C=CC(=O)OCCCO + Cl (hydrogen chloride) → CC(Cl)C(=O)OCCCO	addition of hydrogen chloride to the C=C bond	-43	-2
C=CC(=O)OCCCO → C=CCOC(=O)C=C + O (water)	loss of water	54	2
C=CC(=O)OCCCO + ClCl (chlorine) → C=CC(=O)OC(Cl)CCO + Cl (hydrogen chloride)	chlorination of a saturated carbon	-121	-119
CC(=NO)N(C)C + ClCl (chlorine) → CC(=NO)N(C)CCl + Cl (hydrogen chloride)	chlorination of a saturated carbon	-139	-136
CC(=NO)N(C)C + [H][H] (hydrogen) → CC(NO)N(C)C	hydrogenation of the C=N bond	-36	0
CC(=NO)N(C)C + ClCl (chlorine) → CN(C)C(CCl)=NO + Cl (hydrogen chloride)	chlorination of a saturated carbon	-105	-102
CC(=NO)N(C)C + C (methane) → CC (ethane) + CN(C)C=NO	exchange of groups with methane	26	22
C#CCOC(=O)CC#N + O (water) → C#CCO (hydroxymethylacetylene) + N#CCC(=O)O	hydrolysis of the C(=O)-O bond	13	7
C#CCOC(=O)CC#N + C (methane) → C#C (acetylene) + CCOC(=O)CC#N	exchange of groups with methane	6	5
C#CCOC(=O)CC#N + [H][H] (hydrogen) → C=CCOC(=O)CC#N	hydrogenation of the C#C bond to C=C	-182	-145
C#CCOC(=O)CC#N + O (water) → C#CCOC(=O)CC(N)=O	addition of water to the C≡N bond	-92	-44
C=C(C)CO + C (methane) → C=C(C)C (isobutene) + CO (methanol)	exchange of groups with methane	20	14
C=C(C)CO + O (water) → CC(CO)CO	addition of water to the C=C bond	-35	14
C=C(C)CO + ClCl (chlorine) → C=C(C)C(O)Cl + Cl (hydrogen chloride)	chlorination of a saturated carbon	-140	-138
C=C(C)CO + Cl (hydrogen chloride) → CC(CO)CCl	addition of hydrogen chloride to the C=C bond	-59	-13
CC#CCOC=CS + ClCl (chlorine) → CC#CC(Cl)OC=CS + Cl (hydrogen chloride)	chlorination of a saturated carbon	-122	-119
CC#CCOC=CS + O (water) → CC#CCOC(O)CS	addition of water to the C=C bond	-70	-21
CC#CCOC=CS + Cl (hydrogen chloride) → CC#CCOC(Cl)CS	addition of hydrogen chloride to the C=C bond	-67	-21
CC#CCOC=CS + C (methane) → CC#CC + COC=CS	exchange of groups with methane	9	6
C1OCOO1 + ClCl (chlorine) → ClC1OCOO1 + Cl (hydrogen chloride)	chlorination of a saturated carbon	-135	-135